Bond dissociation enthalpies, computed (gas phase, 298.15 K, from a machine-learned potential, ±0.5 kcal/mol)

O=NCCC(F)F:

bond,radicals formed,bond dissociation enthalpy (kcal/mol)
C-F,O=NCC[CH]F + fluorine atom ([F]),121.2
C-H,O=NCC[C](F)F + hydrogen atom ([H]),101.5
C-H,O=NC[CH]C(F)F + hydrogen atom ([H]),101.1
C-C,[CH2]CN=O + F[CH]F,94.2
C-H,O=N[CH]CC(F)F + hydrogen atom ([H]),70.0
C-C,[CH2]N=O + [CH2]C(F)F,62.1
C-N,[N]=O + [CH2]CC(F)F,39.5

C[Si](C)(C)CSc1nnc(C(F)(F)F)[nH]1:

bond,radicals formed,bond dissociation enthalpy (kcal/mol)
C-F,C[Si](C)(C)CSc1nnc([C](F)F)[nH]1 + fluorine atom ([F]),119.5
C-C,C[Si](C)(C)CSc1nn[c][nH]1 + F[C](F)F,111.6
C-H,[CH2][Si](C)(C)CSc1nnc(C(F)(F)F)[nH]1 + hydrogen atom ([H]),101.2
C-S,C[Si](C)(C)C[S] + FC(F)(F)c1nn[c][nH]1,92.9
C-Si,methyl radical ([CH3]) + C[Si](C)CSc1nnc(C(F)(F)F)[nH]1,92.6
C-H,C[Si](C)(C)[CH]Sc1nnc(C(F)(F)F)[nH]1 + hydrogen atom ([H]),92.0
N-H,C[Si](C)(C)CSC1=NN=C(C(F)(F)F)[N]1 + hydrogen atom ([H]),90.5
C-Si,C[Si](C)C + [CH2]Sc1nnc(C(F)(F)F)[nH]1,87.8
C-S,[CH2][Si](C)(C)C + FC(F)(F)c1nnc([S])[nH]1,69.6

CC(C)CC(=O)NCC(C)(C)C:

bond,radicals formed,bond dissociation enthalpy (kcal/mol)
N-H,CC(C)CC(=O)[N]CC(C)(C)C + hydrogen atom ([H]),107.4
C-H,[CH2]C(C)(C)CNC(=O)CC(C)C + hydrogen atom ([H]),102.5
C-H,[CH2]C(C)CC(=O)NCC(C)(C)C + hydrogen atom ([H]),101.7
C-N,CC(C)CC([NH])=O + [CH2]C(C)(C)C,97.7
C-N,CC(C)C[C]=O + CC(C)(C)C[NH],96.9
C-H,C[C](C)CC(=O)NCC(C)(C)C + hydrogen atom ([H]),96.8
C-H,CC(C)[CH]C(=O)NCC(C)(C)C + hydrogen atom ([H]),94.9
C-H,CC(C)CC(=O)N[CH]C(C)(C)C + hydrogen atom ([H]),94.8
C-C,methyl radical ([CH3]) + C[CH]CC(=O)NCC(C)(C)C,89.5
C-C,[CH2]C(C)C + CC(C)(C)CN[C]=O,88.4
C-C,C[C](C)CNC(=O)CC(C)C + methyl radical ([CH3]),88.3
C-C,isopropyl radical (C[CH]C) + [CH2]C(=O)NCC(C)(C)C,85.3
C-C,[CH2]NC(=O)CC(C)C + tert-butyl radical (C[C](C)C),81.7

CC(=CC(N)=O)C(=O)O:

bond,radicals formed,bond dissociation enthalpy (kcal/mol)
N-H,CC(=CC([NH])=O)C(=O)O + hydrogen atom ([H]),112.4
O-H,CC(=CC(N)=O)C([O])=O + hydrogen atom ([H]),109.6
C-H,CC(=[C]C(N)=O)C(=O)O + hydrogen atom ([H]),107.3
C-O,CC([C]=O)=CC(N)=O + hydroxyl radical ([OH]),105.8
C-C,methyl radical ([CH3]) + NC(=O)C=[C]C(=O)O,101.8
C-C,C[C]=CC(N)=O + O=[C]O,99.5
C-C,[CH]=C(C)C(=O)O + N[C]=O,98.2
C-N,CC(=C[C]=O)C(=O)O + amino radical ([NH2]),88.1
C-H,[CH2]C(=CC(N)=O)C(=O)O + hydrogen atom ([H]),87.1

CP(C)C=CC=NC#N:

bond,radicals formed,bond dissociation enthalpy (kcal/mol)
C-C,[CH]=CP(C)C + [CH]=NC#N,110.8
C-N,CP(C)C=CC=[N] + [C]#N,105.1
C-H,CP(C)[C]=CC=NC#N + hydrogen atom ([H]),103.2
C-H,CP(C)C=C[C]=NC#N + hydrogen atom ([H]),101.9
C-H,CP(C)C=[C]C=NC#N + hydrogen atom ([H]),99.7
C-H,[CH2]P(C)C=CC=NC#N + hydrogen atom ([H]),98.0
C-P,C[P]C + [CH]=CC=NC#N,86.9
C-P,methyl radical ([CH3]) + C[P]C=CC=NC#N,69.0

O=C(Cc1ccccc1)c1cccc(CO)c1:

bond,radicals formed,bond dissociation enthalpy (kcal/mol)
C-H,O=C(Cc1cc[c]cc1)c1cccc(CO)c1 + hydrogen atom ([H]),112.9
C-H,O=C(Cc1[c]cccc1)c1cccc(CO)c1 + hydrogen atom ([H]),112.8
C-H,O=C(Cc1ccccc1)c1cc[c]c(CO)c1 + hydrogen atom ([H]),112.7
C-H,O=C(Cc1ccccc1)c1c[c]cc(CO)c1 + hydrogen atom ([H]),112.6
C-H,O=C(Cc1c[c]ccc1)c1cccc(CO)c1 + hydrogen atom ([H]),112.6
C-H,O=C(Cc1ccccc1)c1[c]ccc(CO)c1 + hydrogen atom ([H]),112.3
C-H,O=C(Cc1ccccc1)c1[c]c(CO)ccc1 + hydrogen atom ([H]),111.1
O-H,[O]Cc1cccc(C(=O)Cc2ccccc2)c1 + hydrogen atom ([H]),105.4
C-C,O=C(Cc1ccccc1)c1c[c]ccc1 + [CH2]O,99.9
C-C,O=[C]Cc1ccccc1 + OCc1c[c]ccc1,99.0
C-C,[CH2]C(=O)c1cccc(CO)c1 + phenyl radical ([c]1ccccc1),97.6
C-H,O=C([CH]c1ccccc1)c1cccc(CO)c1 + hydrogen atom ([H]),84.7
C-H,O=C(Cc1ccccc1)c1cccc([CH]O)c1 + hydrogen atom ([H]),83.7
C-O,[CH2]c1cccc(C(=O)Cc2ccccc2)c1 + hydroxyl radical ([OH]),82.1
C-C,O=[C]c1cccc(CO)c1 + benzyl radical ([CH2]c1ccccc1),72.5